Calculated bond strengths (gas phase, 298.15 K, machine-learned potential, ±1.9 kJ/mol):

**C#CC1CCN=N1**

bond,radicals formed,bond dissociation enthalpy (kJ/mol)
C-H,[C]#CC1CCN=N1 + [H] (hydrogen atom),559
C-C,[C]#C + [CH]1CCN=N1,454
C-H,C#CC1[CH]CN=N1 + [H] (hydrogen atom),417
C-H,C#CC1C[CH]N=N1 + [H] (hydrogen atom),363
C-H,C#C[C]1CCN=N1 + [H] (hydrogen atom),329

**C1CC(C2CO2)N=N1**

bond,radicals formed,bond dissociation enthalpy (kJ/mol)
C-H,[CH]1OC1C1CCN=N1 + [H] (hydrogen atom),436
C-H,C1CC([C]2CO2)N=N1 + [H] (hydrogen atom),426
C-H,[CH]1CN=NC1C1CO1 + [H] (hydrogen atom),416
C-H,[CH]1CC(C2CO2)N=N1 + [H] (hydrogen atom),361
C-H,C1C[C](C2CO2)N=N1 + [H] (hydrogen atom),346
C-C,[CH]1CCN=N1 + [CH]1CO1,345

**C=C(C)C1CCN=N1**

bond,radicals formed,bond dissociation enthalpy (kJ/mol)
C-H,[CH]=C(C)C1CCN=N1 + [H] (hydrogen atom),468
C-C,C=[C]C1CCN=N1 + [CH3] (methyl radical),416
C-H,C=C(C)C1[CH]CN=N1 + [H] (hydrogen atom),411
C-H,[CH2]C(=C)C1CCN=N1 + [H] (hydrogen atom),372
C-H,C=C(C)C1C[CH]N=N1 + [H] (hydrogen atom),360
C-C,C=[C]C + [CH]1CCN=N1,353
C-H,C=C(C)[C]1CCN=N1 + [H] (hydrogen atom),315

**C=CC1CCN=N1**

bond,radicals formed,bond dissociation enthalpy (kJ/mol)
C-H,[CH]=CC1CCN=N1 + [H] (hydrogen atom),465
C-H,C=[C]C1CCN=N1 + [H] (hydrogen atom),451
C-H,C=CC1[CH]CN=N1 + [H] (hydrogen atom),413
C-H,C=CC1C[CH]N=N1 + [H] (hydrogen atom),361
C-C,[CH]=C (vinyl radical) + [CH]1CCN=N1,361
C-H,C=C[C]1CCN=N1 + [H] (hydrogen atom),312

**CC(=O)NC1CCN=N1**

bond,radicals formed,bond dissociation enthalpy (kJ/mol)
N-H,CC(=O)[N]C1CCN=N1 + [H] (hydrogen atom),448
C-H,CC(=O)NC1[CH]CN=N1 + [H] (hydrogen atom),415
C-H,[CH2]C(=O)NC1CCN=N1 + [H] (hydrogen atom),411
C-N,C[C]=O (acetyl radical) + [NH]C1CCN=N1,399
C-C,[CH3] (methyl radical) + O=[C]NC1CCN=N1,373
C-H,CC(=O)NC1C[CH]N=N1 + [H] (hydrogen atom),359
C-N,CC([NH])=O + [CH]1CCN=N1,346
C-H,CC(=O)N[C]1CCN=N1 + [H] (hydrogen atom),323

**CC(C)(C)C1CCN=N1**

bond,radicals formed,bond dissociation enthalpy (kJ/mol)
C-H,[CH2]C(C)(C)C1CCN=N1 + [H] (hydrogen atom),429
C-H,CC(C)(C)C1[CH]CN=N1 + [H] (hydrogen atom),409
C-C,[CH3] (methyl radical) + C[C](C)C1CCN=N1,363
C-H,CC(C)(C)C1C[CH]N=N1 + [H] (hydrogen atom),359
C-H,CC(C)(C)[C]1CCN=N1 + [H] (hydrogen atom),349
C-C,C[C](C)C (tert-butyl radical) + [CH]1CCN=N1,308

**CC(C)C1CCN=N1**

bond,radicals formed,bond dissociation enthalpy (kJ/mol)
C-H,[CH2]C(C)C1CCN=N1 + [H] (hydrogen atom),426
C-H,CC(C)C1[CH]CN=N1 + [H] (hydrogen atom),411
C-H,C[C](C)C1CCN=N1 + [H] (hydrogen atom),405
C-C,[CH3] (methyl radical) + C[CH]C1CCN=N1,369
C-H,CC(C)C1C[CH]N=N1 + [H] (hydrogen atom),360
C-H,CC(C)[C]1CCN=N1 + [H] (hydrogen atom),349
C-C,C[CH]C (isopropyl radical) + [CH]1CCN=N1,314

**COC(=O)C1CCN=N1**

bond,radicals formed,bond dissociation enthalpy (kJ/mol)
C-O,C[O] (methoxy radical) + O=[C]C1CCN=N1,423
C-H,[CH2]OC(=O)C1CCN=N1 + [H] (hydrogen atom),418
C-H,COC(=O)C1[CH]CN=N1 + [H] (hydrogen atom),418
C-O,[CH3] (methyl radical) + [O]C(=O)C1CCN=N1,374
C-H,COC(=O)C1C[CH]N=N1 + [H] (hydrogen atom),359
C-H,COC(=O)[C]1CCN=N1 + [H] (hydrogen atom),352
C-C,CO[C]=O + [CH]1CCN=N1,324